**Computed conformers of CC(=O)[C@H](CS(N)(=O)=O)NS(=O)(=O)c1nn[nH]n1 (isolated molecules, atoms numbered as in the SMILES, hydrogens last, from a machine-learned potential, ±0.4 kJ/mol)**

| conformer | shape | ΔE (kJ/mol) |
| --- | --- | --- |
| 1 | C1-C2-C4-C5 126°; C2-C4-C5-S6 169°; C4-C5-S6-N7 70°; C5-S6-N7-H25 117°; C2-C4-N10-S11 -98°; hydrogen bond N7-H···N18 2.26 Å | 0.00 |
| 2 | C1-C2-C4-C5 167°; C2-C4-C5-S6 -63°; C4-C5-S6-N7 106°; C5-S6-N7-H25 -74°; C2-C4-N10-S11 -117°; hydrogen bond N7-H···O3 2.19 Å; hydrogen bond N10-H···O9 2.11 Å | 0.99 |
| 3 | C1-C2-C4-C5 -97°; C2-C4-C5-S6 63°; C4-C5-S6-N7 170°; C5-S6-N7-H25 120°; C2-C4-N10-S11 -128° | 4.77 |
| 4 | C1-C2-C4-C5 -158°; C2-C4-C5-S6 62°; C4-C5-S6-N7 -101°; C5-S6-N7-H25 54°; C2-C4-N10-S11 -121°; hydrogen bond N7-H···O3 2.17 Å | 8.11 |
| 5 | C1-C2-C4-C5 -66°; C2-C4-C5-S6 79°; C4-C5-S6-N7 151°; C5-S6-N7-H25 -100°; C2-C4-N10-S11 -145°; hydrogen bond N10-H···O3 2.04 Å | 11.32 |